Calculated vibrations (gas phase, harmonic)

OCC[C@H]1CCC[C@@H](COc2nncnc2C(F)(F)F)C1, C13H18F3N3O2:

Harmonic vibrations (cm^-1): 16, 24, 40, 51, 66, 81, 93, 105, 115, 141, 177, 197, 199, 223, 259, 268, 283, 311, 328, 346, 352, 396, 436, 446, 472, 481, 489, 519, 562, 594, 612, 641, 646, 700, 776, 784, 807, 827, 855, 873, 888, 897, 927, 948, 955, 987, 1013, 1023, 1044, 1062, 1071, 1086, 1094, 1102, 1122, 1137, 1151, 1155, 1175, 1197, 1198, 1210, 1222, 1246, 1250, 1271, 1280, 1296, 1307, 1318, 1323, 1336, 1353, 1362, 1380, 1385, 1387, 1390, 1401, 1406, 1417, 1423, 1437, 1480, 1485, 1489, 1493, 1496, 1507, 1514, 1525, 1581, 1618, 2984, 2996, 3002, 3008, 3009, 3011, 3020, 3024, 3050, 3060, 3067, 3077, 3079, 3082, 3105, 3112, 3226, 3841
Zero-point energy: 826 kJ/mol
Entropy at 298.15 K (vibrations below 60 cm^-1 counted as 60): 613.2 J/(mol K)
Rotational constants (GHz): 0.468, 0.146, 0.120

OCC[C@H]1CCC[C@H](N[C@@]23CCNC[C@@H]2CCN3)[C@@H]1B(O)O, C15H30BN3O3:

Harmonic vibrations (cm^-1): 29, 38, 54, 64, 88, 111, 115, 144, 157, 172, 190, 196, 213, 233, 251, 255, 274, 303, 305, 355, 361, 371, 393, 402, 414, 418, 440, 462, 470, 488, 499, 517, 537, 547, 581, 610, 620, 650, 688, 738, 770, 775, 789, 829, 844, 845, 864, 875, 892, 899, 919, 935, 936, 950, 967, 970, 978, 988, 1001, 1015, 1029, 1037, 1052, 1063, 1072, 1080, 1090, 1100, 1108, 1116, 1130, 1138, 1149, 1151, 1161, 1168, 1187, 1195, 1226, 1227, 1234, 1241, 1259, 1272, 1279, 1292, 1299, 1306, 1312, 1318, 1338, 1347, 1353, 1354, 1360, 1364, 1370, 1371, 1378, 1380, 1384, 1397, 1398, 1409, 1411, 1424, 1429, 1470, 1473, 1476, 1478, 1486, 1494, 1495, 1497, 1506, 1515, 1520, 1532, 1564, 2942, 2960, 2983, 2988, 2993, 2998, 3017, 3021, 3027, 3031, 3035, 3038, 3045, 3046, 3049, 3054, 3063, 3078, 3089, 3090, 3095, 3109, 3112, 3115, 3499, 3541, 3551, 3824, 3867, 3871
Zero-point energy: 1227 kJ/mol
Entropy at 298.15 K (vibrations below 60 cm^-1 counted as 60): 621.6 J/(mol K)
Rotational constants (GHz): 0.441, 0.220, 0.178